Conformers, calculated (isolated molecules, atoms numbered as in the SMILES, hydrogens last, machine-learned potential, ±0.4 kJ/mol)

**OB(O)NCc1cnnc(OC(F)(F)F)c1S**

conformer,shape,ΔE (kJ/mol)
1,H18-O1-B2-O3 -179°; O1-B2-O3-H19 2°; O1-B2-N4-C5 176°; B2-N4-C5-C6 -92°; N4-C5-C6-C7 97°,0.0
2,H18-O1-B2-O3 0°; O1-B2-O3-H19 0°; O1-B2-N4-C5 0°; B2-N4-C5-C6 -101°; N4-C5-C6-C7 6°,5.2
3,H18-O1-B2-O3 -2°; O1-B2-O3-H19 -2°; O1-B2-N4-C5 4°; B2-N4-C5-C6 85°; N4-C5-C6-C7 -101°,5.9
4,H18-O1-B2-O3 -1°; O1-B2-O3-H19 -2°; O1-B2-N4-C5 -179°; B2-N4-C5-C6 -130°; N4-C5-C6-C7 -112°,6.9

**OB(O)NCc1nnsn1**

conformer,shape,ΔE (kJ/mol)
1,H11-O1-B2-O3 161°; O1-B2-O3-H12 -6°; O1-B2-N4-C5 -12°; B2-N4-C5-C6 78°; N4-C5-C6-N7 -71°; hydrogen bond O1-H···N7 2.06 Å,0.0
2,H11-O1-B2-O3 -180°; O1-B2-O3-H12 1°; O1-B2-N4-C5 -178°; B2-N4-C5-C6 122°; N4-C5-C6-N7 43°,6.1
3,H11-O1-B2-O3 -1°; O1-B2-O3-H12 -1°; O1-B2-N4-C5 -3°; B2-N4-C5-C6 -114°; N4-C5-C6-N7 -56°,13.4
4,H11-O1-B2-O3 0°; O1-B2-O3-H12 -1°; O1-B2-N4-C5 -6°; B2-N4-C5-C6 -106°; N4-C5-C6-N7 175°,13.9

**OB(O)Nc1cc(Cl)cnc1F**

conformer,shape,ΔE (kJ/mol)
1,H13-O1-B2-O3 0°; O1-B2-O3-H14 0°; O1-B2-N4-C5 -179°; B2-N4-C5-C6 0°,0.0
2,H13-O1-B2-O3 4°; O1-B2-O3-H14 9°; O1-B2-N4-C5 -177°; B2-N4-C5-C6 -130°,19.6

**OB(O)Nc1cnnnc1**

conformer,shape,ΔE (kJ/mol)
1,H11-O1-B2-O3 0°; O1-B2-O3-H12 -179°; O1-B2-N4-C5 1°; B2-N4-C5-C6 178°,0.0
2,H11-O1-B2-O3 0°; O1-B2-O3-H12 0°; O1-B2-N4-C5 0°; B2-N4-C5-C6 0°,1.6

**OB(O)OB(O)/C(=C\c1ccns1)c1ccsn1**

conformer,shape,ΔE (kJ/mol)
1,H19-O1-B2-O3 178°; O1-B2-O3-H20 1°; O1-B2-O4-B5 -166°; B2-O4-B5-O6 -151°; O4-B5-O6-H21 175°; hydrogen bond O6-H···N18 1.93 Å,0.0
2,H19-O1-B2-O3 3°; O1-B2-O3-H20 -1°; O1-B2-O4-B5 25°; B2-O4-B5-O6 -151°; O4-B5-O6-H21 176°; hydrogen bond O6-H···N18 1.92 Å,14.2
3,H19-O1-B2-O3 0°; O1-B2-O3-H20 0°; O1-B2-O4-B5 179°; B2-O4-B5-O6 -1°; O4-B5-O6-H21 2°; hydrogen bond O6-H···O3 1.99 Å,21.5
4,H19-O1-B2-O3 0°; O1-B2-O3-H20 -2°; O1-B2-O4-B5 159°; B2-O4-B5-O6 -179°; O4-B5-O6-H21 0°,25.1

**OB(O)OB(O)[C@@H](O)c1nnc(OC(F)(F)F)o1**

conformer,shape,ΔE (kJ/mol)
1,H19-O1-B2-O3 180°; O1-B2-O3-H20 179°; O1-B2-O4-B5 -2°; B2-O4-B5-O6 5°; O4-B5-O6-H21 -177°; hydrogen bond O1-H···O6 2.00 Å; hydrogen bond O6-H···N10 1.90 Å,0.0
2,H19-O1-B2-O3 -173°; O1-B2-O3-H20 1°; O1-B2-O4-B5 41°; B2-O4-B5-O6 49°; O4-B5-O6-H21 180°; hydrogen bond O1-H···N10 2.12 Å; hydrogen bond O8-H···O4 2.24 Å,10.1
3,H19-O1-B2-O3 3°; O1-B2-O3-H20 1°; O1-B2-O4-B5 42°; B2-O4-B5-O6 19°; O4-B5-O6-H21 178°; hydrogen bond O6-H···O8 2.12 Å; hydrogen bond O8-H···N10 2.17 Å,17.9
4,H19-O1-B2-O3 0°; O1-B2-O3-H20 -3°; O1-B2-O4-B5 141°; B2-O4-B5-O6 -16°; O4-B5-O6-H21 -171°; hydrogen bond O6-H···N10 1.96 Å; hydrogen bond O8-H···O4 2.19 Å,20.4
5,H19-O1-B2-O3 1°; O1-B2-O3-H20 0°; O1-B2-O4-B5 180°; B2-O4-B5-O6 2°; O4-B5-O6-H21 0°; hydrogen bond O6-H···O3 1.99 Å,24.6